**Computed bond dissociation enthalpies of CC(=O)C(=O)C=O (isolated molecules, 298.15 K, ±0.4 kcal/mol)**

| bond | radicals formed | bond dissociation enthalpy (kcal/mol) |
| --- | --- | --- |
| C-C | CC(=O)[C]=O + [CH]=O (formyl radical) | 67.1 |
| C-C | C[C]=O (acetyl radical) + O=[C]C=O | 67.7 |
| C-C | [CH3] (methyl radical) + O=[C]C(=O)C=O | 76.4 |
| C-H | CC(=O)C(=O)[C]=O + [H] (hydrogen atom) | 78.7 |
| C-H | [CH2]C(=O)C(=O)C=O + [H] (hydrogen atom) | 95.4 |